# Conformers, calculated (isolated molecules, atoms numbered as in the SMILES, hydrogens last, ±0.1 kcal/mol)

## C[C@@H]1CC[C@@H]([C@@H](C)c2cnncn2)C1

conformer,shape,relative energy (kcal/mol)
1,C4-C5-C6-C7 180°; C5-C6-C8-C9 118°,0.00
2,C4-C5-C6-C7 -176°; C5-C6-C8-C9 -61°,0.59
3,C4-C5-C6-C7 -61°; C5-C6-C8-C9 94°,0.64
4,C4-C5-C6-C7 -180°; C5-C6-C8-C9 -64°,0.64

## C[C@@H]1CC[C@@H]([C@H](C)c2cnncn2)C1

conformer,shape,relative energy (kcal/mol)
1,C4-C5-C6-C7 -60°; C5-C6-C8-C9 -121°,0.00
2,C4-C5-C6-C7 -175°; C5-C6-C8-C9 -95°,0.91
3,C4-C5-C6-C7 -70°; C5-C6-C8-C9 -117°,1.12
4,C4-C5-C6-C7 65°; C5-C6-C8-C9 -75°,1.12
5,C4-C5-C6-C7 -71°; C5-C6-C8-C9 64°,1.53

## C[C@@H]1CC[C@H]([C@@H](C)c2cnncn2)C1

conformer,shape,relative energy (kcal/mol)
1,C4-C5-C6-C7 60°; C5-C6-C8-C9 115°,0.00
2,C4-C5-C6-C7 -180°; C5-C6-C8-C9 95°,0.97
3,C4-C5-C6-C7 177°; C5-C6-C8-C9 -94°,1.43
4,C4-C5-C6-C7 176°; C5-C6-C8-C9 98°,1.57
5,C4-C5-C6-C7 -64°; C5-C6-C8-C9 76°,1.68

## COC(=O)[P@@H]CCl

conformer,shape,relative energy (kcal/mol)
1,C1-O2-C3-O4 0°; O2-C3-P5-C6 -143°; C3-P5-C6-Cl7 61°,0.00
2,C1-O2-C3-O4 3°; O2-C3-P5-C6 48°; C3-P5-C6-Cl7 52°,0.49
3,C1-O2-C3-O4 0°; O2-C3-P5-C6 -155°; C3-P5-C6-Cl7 169°,0.82
4,C1-O2-C3-O4 -1°; O2-C3-P5-C6 -169°; C3-P5-C6-Cl7 -92°,1.51
5,C1-O2-C3-O4 -1°; O2-C3-P5-C6 36°; C3-P5-C6-Cl7 167°,1.61

## N#Cc1ncoc1C(=O)Cc1cnsn1

conformer,shape,relative energy (kcal/mol)
1,O6-C7-C8-O9 3°; C7-C8-C10-C11 174°; C8-C10-C11-C12 66°,0.00
2,O6-C7-C8-O9 175°; C7-C8-C10-C11 -79°; C8-C10-C11-C12 -64°,0.56
3,O6-C7-C8-O9 173°; C7-C8-C10-C11 -83°; C8-C10-C11-C12 -81°,0.64
4,O6-C7-C8-O9 174°; C7-C8-C10-C11 -59°; C8-C10-C11-C12 149°,0.73

## CN(C)[C@@H]1CCC[C@H]1ON=O

conformer,shape,relative energy (kcal/mol)
1,C1-N2-C4-C5 -55°; C7-C8-O9-N10 -110°; C8-O9-N10-O11 178°,0.00
2,C1-N2-C4-C5 -176°; C7-C8-O9-N10 55°; C8-O9-N10-O11 179°,1.11
3,C1-N2-C4-C5 -47°; C7-C8-O9-N10 -159°; C8-O9-N10-O11 -177°,1.13